## Reaction energies (calculated, isolated molecules, 298.15 K, from a machine-learned potential, ±0.5 kcal/mol)

reaction: type, reaction enthalpy (kcal/mol), ΔG (kcal/mol)
C=C(C)C(Cl)Cl + Cl -> CC(CCl)C(Cl)Cl: addition of hydrogen chloride to the C=C bond, -14.1, -3.0
C=C(C)C(Cl)Cl + C -> C=CC(Cl)Cl + CC: exchange of groups with methane, 6.8, 6.0
C=C(C)C(Cl)Cl + Br -> CC(CBr)C(Cl)Cl: addition of hydrogen bromide to the C=C bond, -16.2, -5.0
C=C(C)C(Cl)Cl + ClCl -> C=C(C)C(Cl)(Cl)Cl + Cl: chlorination of a saturated carbon, -21.7, -20.7